**Computed bond strengths (gas phase, 298.15 K, some bonds left out, machine-learned potential, ±0.02 eV)**

**NCN1CCOC(F)C1**

bond: radicals formed | bond dissociation enthalpy (eV)
C-N: amino radical ([NH2]) + [CH2]N1CCOC(F)C1 | 3.514
C-N: [CH2]N + FC1C[N]CCO1 | 3.335
C-F: NCN1C[CH]OCC1 + fluorine atom ([F]) | 5.101
N-H: [NH]CN1CCOC(F)C1 + hydrogen atom ([H]) | 4.354
C-H: N[CH]N1CCOC(F)C1 + hydrogen atom ([H]) | 4.000
C-H: NCN1[CH]COC(F)C1 + hydrogen atom ([H]) | 4.037
C-H: NCN1C[CH]OC(F)C1 + hydrogen atom ([H]) | 4.290
C-H: NCN1CCO[C](F)C1 + hydrogen atom ([H]) | 4.301

**CC(=O)Nc1ncns1**

C-C: methyl radical ([CH3]) + O=[C]Nc1ncns1 | 3.998
C-N: acetyl radical (C[C]=O) + [NH]c1ncns1 | 3.802
C-N: CC([NH])=O + [c]1ncns1 | 5.039
C-H: [CH2]C(=O)Nc1ncns1 + hydrogen atom ([H]) | 4.246
N-H: CC(=O)[N]c1ncns1 + hydrogen atom ([H]) | 4.421
C-H: CC(=O)Nc1n[c]ns1 + hydrogen atom ([H]) | 4.902

**CN(C)CCCC(=O)O**

C-N: methyl radical ([CH3]) + C[N]CCCC(=O)O | 3.391
C-N: C[N]C + [CH2]CCC(=O)O | 3.495
C-C: [CH2]N(C)C + [CH2]CC(=O)O | 3.573
C-C: [CH2]CN(C)C + [CH2]C(=O)O | 3.777
C-C: [CH2]CCN(C)C + O=[C]O | 4.093
C-O: CN(C)CCC[C]=O + hydroxyl radical ([OH]) | 4.771
C-H: [CH2]N(C)CCCC(=O)O + hydrogen atom ([H]) | 4.038
C-H: CN(C)[CH]CCC(=O)O + hydrogen atom ([H]) | 4.042
C-H: CN(C)C[CH]CC(=O)O + hydrogen atom ([H]) | 4.236
C-H: CN(C)CC[CH]C(=O)O + hydrogen atom ([H]) | 4.116
O-H: CN(C)CCCC([O])=O + hydrogen atom ([H]) | 4.746

**CSc1ccc(C)s1**

C-S: methyl radical ([CH3]) + Cc1ccc([S])s1 | 2.635
C-S: C[S] + Cc1cc[c]s1 | 3.944
C-C: CSc1cc[c]s1 + methyl radical ([CH3]) | 4.654
C-H: [CH2]Sc1ccc(C)s1 + hydrogen atom ([H]) | 4.102
C-H: CSc1[c]cc(C)s1 + hydrogen atom ([H]) | 5.023
C-H: CSc1c[c]c(C)s1 + hydrogen atom ([H]) | 4.988
C-H: [CH2]c1ccc(SC)s1 + hydrogen atom ([H]) | 3.749

**C=CC(=C)C(C)C**

C-C: vinyl radical ([CH]=C) + C=[C]C(C)C | 4.843
C-C: C=[C]C=C + isopropyl radical (C[CH]C) | 3.840
C-C: C=CC(=C)[CH]C + methyl radical ([CH3]) | 3.300
C-H: [CH]=CC(=C)C(C)C + hydrogen atom ([H]) | 4.799
C-H: C=[C]C(=C)C(C)C + hydrogen atom ([H]) | 4.363
C-H: [CH]=C(C=C)C(C)C + hydrogen atom ([H]) | 4.861
C-H: C=CC(=C)[C](C)C + hydrogen atom ([H]) | 3.760
C-H: [CH2]C(C)C(=C)C=C + hydrogen atom ([H]) | 4.408

**CC(=O)NCC(C)(C)C**

C-C: methyl radical ([CH3]) + CC(C)(C)CN[C]=O | 3.818
C-N: acetyl radical (C[C]=O) + CC(C)(C)C[NH] | 4.168
C-N: CC([NH])=O + [CH2]C(C)(C)C | 4.203
C-C: [CH2]NC(C)=O + tert-butyl radical (C[C](C)C) | 3.530
C-C: C[C](C)CNC(C)=O + methyl radical ([CH3]) | 3.824
C-H: [CH2]C(=O)NCC(C)(C)C + hydrogen atom ([H]) | 4.270
N-H: CC(=O)[N]CC(C)(C)C + hydrogen atom ([H]) | 4.631
C-H: CC(=O)N[CH]C(C)(C)C + hydrogen atom ([H]) | 4.138
C-H: [CH2]C(C)(C)CNC(C)=O + hydrogen atom ([H]) | 4.445

**CCCC(=O)C(C)=O**

C-C: methyl radical ([CH3]) + [CH2]CC(=O)C(C)=O | 3.880
C-C: ethyl radical ([CH2]C) + [CH2]C(=O)C(C)=O | 3.562
C-C: [CH2]CC + CC(=O)[C]=O | 3.654
C-C: CCC[C]=O + acetyl radical (C[C]=O) | 3.188
C-C: CCCC(=O)[C]=O + methyl radical ([CH3]) | 3.671
C-H: [CH2]CCC(=O)C(C)=O + hydrogen atom ([H]) | 4.403
C-H: C[CH]CC(=O)C(C)=O + hydrogen atom ([H]) | 4.263
C-H: CC[CH]C(=O)C(C)=O + hydrogen atom ([H]) | 3.905
C-H: [CH2]C(=O)C(=O)CCC + hydrogen atom ([H]) | 4.126

**CS(=O)C(=N)CCl**

C-S: methyl radical ([CH3]) + N=C(CCl)[S]=O | 2.325
C-S: C[S]=O + N=[C]CCl | 2.347
C-C: CS(=O)[C]=N + [CH2]Cl | 3.808
C-Cl: [CH2]C(=N)S(C)=O + chlorine atom ([Cl]) | 3.149
C-H: [CH2]S(=O)C(=N)CCl + hydrogen atom ([H]) | 4.363
C-H: CS(=O)C(=N)[CH]Cl + hydrogen atom ([H]) | 3.813